**Calculated conformers (gas phase, atoms numbered as in the SMILES, hydrogens last, machine-learned potential, ±0.4 kJ/mol)**

C=CCC/C(=N\C)C(C)=O:

| conformer | shape | ΔE (kJ/mol) |
| --- | --- | --- |
| 1 | C1-C2-C3-C4 118°; C2-C3-C4-C5 179°; C3-C4-C5-N6 95°; C4-C5-C8-C9 179° | 0.00 |
| 2 | C1-C2-C3-C4 119°; C2-C3-C4-C5 179°; C3-C4-C5-N6 95°; C4-C5-C8-C9 178° | 0.26 |
| 3 | C1-C2-C3-C4 112°; C2-C3-C4-C5 -66°; C3-C4-C5-N6 106°; C4-C5-C8-C9 176° | 0.30 |
| 4 | C1-C2-C3-C4 -116°; C2-C3-C4-C5 -177°; C3-C4-C5-N6 94°; C4-C5-C8-C9 -179° | 1.15 |

C=CCC/C(=N\C)C(F)(F)F:

| conformer | shape | ΔE (kJ/mol) |
| --- | --- | --- |
| 1 | C1-C2-C3-C4 117°; C2-C3-C4-C5 179°; C3-C4-C5-N6 79°; C4-C5-C8-F9 174° | 0.00 |
| 2 | C1-C2-C3-C4 117°; C2-C3-C4-C5 178°; C3-C4-C5-N6 -78°; C4-C5-C8-F9 -53° | 0.61 |
| 3 | C1-C2-C3-C4 1°; C2-C3-C4-C5 179°; C3-C4-C5-N6 -79°; C4-C5-C8-F9 -52° | 0.79 |
| 4 | C1-C2-C3-C4 -115°; C2-C3-C4-C5 -58°; C3-C4-C5-N6 111°; C4-C5-C8-F9 -35° | 3.62 |
| 5 | C1-C2-C3-C4 111°; C2-C3-C4-C5 -65°; C3-C4-C5-N6 108°; C4-C5-C8-F9 -154° | 4.09 |

C=CCC/C(=N\C)N(C)C:

| conformer | shape | ΔE (kJ/mol) |
| --- | --- | --- |
| 1 | C1-C2-C3-C4 120°; C2-C3-C4-C5 59°; C3-C4-C5-N6 -111°; C4-C5-N8-C9 39° | 0.00 |
| 2 | C1-C2-C3-C4 119°; C2-C3-C4-C5 179°; C3-C4-C5-N6 -106°; C4-C5-N8-C9 177° | 1.02 |
| 3 | C1-C2-C3-C4 115°; C2-C3-C4-C5 178°; C3-C4-C5-N6 104°; C4-C5-N8-C9 -178° | 1.32 |
| 4 | C1-C2-C3-C4 108°; C2-C3-C4-C5 -65°; C3-C4-C5-N6 113°; C4-C5-N8-C9 -180° | 1.37 |
| 5 | C1-C2-C3-C4 0°; C2-C3-C4-C5 180°; C3-C4-C5-N6 104°; C4-C5-N8-C9 -176° | 1.40 |

C=CCC/C(=N/C)NC(C)=O:

| conformer | shape | ΔE (kJ/mol) |
| --- | --- | --- |
| 1 | C1-C2-C3-C4 123°; C2-C3-C4-C5 -53°; C3-C4-C5-N6 110°; C4-C5-N8-C9 -18°; C5-N8-C9-C10 -180° | 0.00 |
| 2 | C1-C2-C3-C4 116°; C2-C3-C4-C5 175°; C3-C4-C5-N6 104°; C4-C5-N8-C9 -9°; C5-N8-C9-C10 179° | 1.16 |
| 3 | C1-C2-C3-C4 115°; C2-C3-C4-C5 176°; C3-C4-C5-N6 -102°; C4-C5-N8-C9 7°; C5-N8-C9-C10 178° | 2.16 |
| 4 | C1-C2-C3-C4 0°; C2-C3-C4-C5 180°; C3-C4-C5-N6 0°; C4-C5-N8-C9 0°; C5-N8-C9-C10 -179° | 2.48 |
| 5 | C1-C2-C3-C4 119°; C2-C3-C4-C5 179°; C3-C4-C5-N6 -2°; C4-C5-N8-C9 4°; C5-N8-C9-C10 178° | 3.09 |